Computed conformers of O=C(N[C@]1(CO)CCO1)[C@H]1CSC[C@H]2COCC[C@H]21 (isolated molecules, atoms numbered as in the SMILES, hydrogens last, ±0.4 kJ/mol):

conformer: shape | relative energy (kJ/mol)
1: O1-C2-N3-C4 -19°; C2-N3-C4-C5 -174°; N3-C4-C5-O6 57°; C4-C5-O6-H23 61°; O1-C2-C10-C11 -19°; C2 on C10 equatorial; C15 on C14 equatorial; C18 on C19 axial; C13 on C14 axial; C10 on C19 equatorial | 0.0
2: O1-C2-N3-C4 -14°; C2-N3-C4-C5 -177°; N3-C4-C5-O6 172°; C4-C5-O6-H23 -52°; O1-C2-C10-C11 -22°; C2 on C10 equatorial; C15 on C14 equatorial; C18 on C19 axial; C13 on C14 axial; C10 on C19 equatorial | 5.3
3: O1-C2-N3-C4 -13°; C2-N3-C4-C5 -177°; N3-C4-C5-O6 57°; C4-C5-O6-H23 60°; O1-C2-C10-C11 -131°; C2 on C10 equatorial; C15 on C14 equatorial; C18 on C19 axial; C13 on C14 axial; C10 on C19 equatorial | 9.6
4: O1-C2-N3-C4 -10°; C2-N3-C4-C5 -180°; N3-C4-C5-O6 172°; C4-C5-O6-H23 -51°; O1-C2-C10-C11 176°; C2 on C10 equatorial; C15 on C14 equatorial; C18 on C19 axial; C13 on C14 axial; C10 on C19 equatorial; hydrogen bond O6-H···O9 2.25 Å | 11.0
5: O1-C2-N3-C4 7°; C2-N3-C4-C5 73°; N3-C4-C5-O6 63°; C4-C5-O6-H23 60°; O1-C2-C10-C11 -18°; C2 on C10 equatorial; C15 on C14 equatorial; C18 on C19 axial; C13 on C14 axial; C10 on C19 equatorial | 12.7